Reaction thermochemistry, calculated (gas phase, 298.15 K, machine-learned potential, ±0.03 eV)

reaction: type, reaction enthalpy (eV)
- O=C(O)CC1CCCC1=O + ClCl -> O=C(O)CC1(Cl)CCCC1=O + Cl: chlorination of a saturated carbon, -1.295
- O=C(O)CC1CCCC1=O + ClCl -> O=C(O)C(Cl)C1CCCC1=O + Cl: chlorination of a saturated carbon, -1.075
- CC=CC(=O)CC(=O)O + Br -> CCC(Br)C(=O)CC(=O)O: addition of hydrogen bromide to the C=C bond, -0.577
- CC=CC(=O)CC(=O)O + NO -> CC=CC(CC(=O)O)=NO + O: oxime formation, -0.497
- CB(C)CBr + ClCl -> CB(C)C(Cl)Br + Cl: chlorination of a saturated carbon, -1.167
- CB(C)CBr + N -> CB(C)CN + Br: exchange of bromine for amino, 0.354